Tautomeric equilibria, computed (gas phase, 298.15 K, ±1.4 kJ/mol)

| tautomer A | tautomer B | ΔH (A to B) (kJ/mol) | ΔG (A to B) (kJ/mol) |
| --- | --- | --- | --- |
| NN1CCCCC1=O | NN1CCCC=C1O | 91 | 95 |
| C=CCC=CO | C=CCCC=O | -33 | -34 |